## Bond strengths, computed (gas phase, 298.15 K, machine-learned potential, ±2 kJ/mol)

### C#CNC(=O)NN(C)C

{"bond": "C-N", "radicals_formed": "C#CNC(=O)N[N]C + methyl radical, [CH3]", "bond_dissociation_enthalpy_kj_per_mol": 272.5}
{"bond": "N-N", "radicals_formed": "C#CNC([NH])=O + C[N]C", "bond_dissociation_enthalpy_kj_per_mol": 294.9}
{"bond": "C-N", "radicals_formed": "C#C[NH] + CN(C)N[C]=O", "bond_dissociation_enthalpy_kj_per_mol": 324.1}
{"bond": "C-N", "radicals_formed": "C#CN[C]=O + CN(C)[NH]", "bond_dissociation_enthalpy_kj_per_mol": 331.3}
{"bond": "N-H", "radicals_formed": "C#CNC(=O)[N]N(C)C + hydrogen atom, [H]", "bond_dissociation_enthalpy_kj_per_mol": 347.8}
{"bond": "N-H", "radicals_formed": "C#C[N]C(=O)NN(C)C + hydrogen atom, [H]", "bond_dissociation_enthalpy_kj_per_mol": 385.5}
{"bond": "C-H", "radicals_formed": "C#CNC(=O)NN([CH2])C + hydrogen atom, [H]", "bond_dissociation_enthalpy_kj_per_mol": 400.4}
{"bond": "C-H", "radicals_formed": "[C]#CNC(=O)NN(C)C + hydrogen atom, [H]", "bond_dissociation_enthalpy_kj_per_mol": 506.5}
{"bond": "C-N", "radicals_formed": "[C]#C + CN(C)NC([NH])=O", "bond_dissociation_enthalpy_kj_per_mol": 519.8}

### C#CNC(=O)NOC(C)=O

{"bond": "N-O", "radicals_formed": "C#CNC([NH])=O + CC([O])=O", "bond_dissociation_enthalpy_kj_per_mol": 245.3}
{"bond": "C-O", "radicals_formed": "C#CNC(=O)N[O] + acetyl radical, C[C]=O", "bond_dissociation_enthalpy_kj_per_mol": 281.2}
{"bond": "C-N", "radicals_formed": "C#C[NH] + CC(=O)ON[C]=O", "bond_dissociation_enthalpy_kj_per_mol": 321.7}
{"bond": "C-N", "radicals_formed": "C#CN[C]=O + CC(=O)O[NH]", "bond_dissociation_enthalpy_kj_per_mol": 340.7}
{"bond": "N-H", "radicals_formed": "C#C[N]C(=O)NOC(C)=O + hydrogen atom, [H]", "bond_dissociation_enthalpy_kj_per_mol": 384.9}
{"bond": "N-H", "radicals_formed": "C#CNC(=O)[N]OC(C)=O + hydrogen atom, [H]", "bond_dissociation_enthalpy_kj_per_mol": 392.5}
{"bond": "C-C", "radicals_formed": "C#CNC(=O)NO[C]=O + methyl radical, [CH3]", "bond_dissociation_enthalpy_kj_per_mol": 406.6}
{"bond": "C-H", "radicals_formed": "C#CNC(=O)NOC([CH2])=O + hydrogen atom, [H]", "bond_dissociation_enthalpy_kj_per_mol": 414.5}
{"bond": "C-H", "radicals_formed": "[C]#CNC(=O)NOC(C)=O + hydrogen atom, [H]", "bond_dissociation_enthalpy_kj_per_mol": 510.7}
{"bond": "C-N", "radicals_formed": "[C]#C + CC(=O)ONC([NH])=O", "bond_dissociation_enthalpy_kj_per_mol": 517.7}

### C=C(C)NC(=O)NC(N)=O

{"bond": "C-N", "radicals_formed": "C=C(C)[NH] + NC(=O)N[C]=O", "bond_dissociation_enthalpy_kj_per_mol": 347.0}
{"bond": "C-H", "radicals_formed": "[CH2]C(=C)NC(=O)NC(N)=O + hydrogen atom, [H]", "bond_dissociation_enthalpy_kj_per_mol": 375.7}
{"bond": "N-H", "radicals_formed": "C=C(C)[N]C(=O)NC(N)=O + hydrogen atom, [H]", "bond_dissociation_enthalpy_kj_per_mol": 381.4}
{"bond": "C-C", "radicals_formed": "C=[C]NC(=O)NC(N)=O + methyl radical, [CH3]", "bond_dissociation_enthalpy_kj_per_mol": 414.1}
{"bond": "C-N", "radicals_formed": "C=C(C)NC([NH])=O + N[C]=O", "bond_dissociation_enthalpy_kj_per_mol": 416.7}
{"bond": "C-N", "radicals_formed": "C=C(C)NC(=O)N[C]=O + amino radical, [NH2]", "bond_dissociation_enthalpy_kj_per_mol": 417.5}
{"bond": "C-N", "radicals_formed": "C=C(C)N[C]=O + [NH]C(N)=O", "bond_dissociation_enthalpy_kj_per_mol": 420.0}
{"bond": "C-N", "radicals_formed": "C=[C]C + [NH]C(=O)NC(N)=O", "bond_dissociation_enthalpy_kj_per_mol": 439.1}
{"bond": "N-H", "radicals_formed": "C=C(C)NC(=O)NC([NH])=O + hydrogen atom, [H]", "bond_dissociation_enthalpy_kj_per_mol": 460.3}
{"bond": "N-H", "radicals_formed": "C=C(C)NC(=O)[N]C(N)=O + hydrogen atom, [H]", "bond_dissociation_enthalpy_kj_per_mol": 468.7}
{"bond": "C-H", "radicals_formed": "[CH]=C(C)NC(=O)NC(N)=O + hydrogen atom, [H]", "bond_dissociation_enthalpy_kj_per_mol": 474.1}

### C=C(C)NC(=O)NS(C)=O

{"bond": "C-S", "radicals_formed": "C=C(C)NC(=O)N[S]=O + methyl radical, [CH3]", "bond_dissociation_enthalpy_kj_per_mol": 223.9}
{"bond": "N-S", "radicals_formed": "C=C(C)NC([NH])=O + C[S]=O", "bond_dissociation_enthalpy_kj_per_mol": 236.3}
{"bond": "C-N", "radicals_formed": "C=C(C)N[C]=O + CS([NH])=O", "bond_dissociation_enthalpy_kj_per_mol": 337.1}
{"bond": "C-N", "radicals_formed": "C=C(C)[NH] + CS(=O)N[C]=O", "bond_dissociation_enthalpy_kj_per_mol": 341.3}
{"bond": "C-H", "radicals_formed": "[CH2]C(=C)NC(=O)NS(C)=O + hydrogen atom, [H]", "bond_dissociation_enthalpy_kj_per_mol": 377.1}
{"bond": "N-H", "radicals_formed": "C=C(C)[N]C(=O)NS(C)=O + hydrogen atom, [H]", "bond_dissociation_enthalpy_kj_per_mol": 385.6}
{"bond": "N-H", "radicals_formed": "C=C(C)NC(=O)[N]S(C)=O + hydrogen atom, [H]", "bond_dissociation_enthalpy_kj_per_mol": 391.0}
{"bond": "C-C", "radicals_formed": "C=[C]NC(=O)NS(C)=O + methyl radical, [CH3]", "bond_dissociation_enthalpy_kj_per_mol": 417.6}
{"bond": "C-H", "radicals_formed": "[CH2]S(=O)NC(=O)NC(=C)C + hydrogen atom, [H]", "bond_dissociation_enthalpy_kj_per_mol": 429.6}
{"bond": "C-N", "radicals_formed": "C=[C]C + CS(=O)NC([NH])=O", "bond_dissociation_enthalpy_kj_per_mol": 441.7}
{"bond": "C-H", "radicals_formed": "[CH]=C(C)NC(=O)NS(C)=O + hydrogen atom, [H]", "bond_dissociation_enthalpy_kj_per_mol": 475.8}